Isomers (computed, gas phase, 298.15 K, ±0.2 kcal/mol)

C14H9Cl2FN2O4S

isomer: relative enthalpy (kcal/mol)
- C#C[C@@]1(Cl)[C@H](S(=O)(=O)c2ccccc2)C[C@@](Cl)([N+](=O)[O-])[C@@]1(F)C#N: 2.5
- C#C[C@@]1(Cl)[C@@H](S(=O)(=O)c2ccccc2)C[C@](Cl)([N+](=O)[O-])[C@@]1(F)C#N: 0.0
- C#C[C@@]1(Cl)[C@@H](S(=O)(=O)c2ccccc2)C[C@](Cl)([N+](=O)[O-])[C@]1(F)C#N: 2.6
- C#C[C@@]1(Cl)[C@@H](S(=O)(=O)c2ccccc2)C[C@@](Cl)([N+](=O)[O-])[C@@]1(F)C#N: 1.9

C4H6BFO3

- O=C(/C=C/F)CB(O)O: 0.0
- O=C(/C=C\F)CB(O)O: 1.2

C5H10FNO3S

- CO/C(CF)=N/CS(C)(=O)=O: 0.0
- CO/C(CF)=N\CS(C)(=O)=O: 3.2